Computed effects of one substituent (gas phase, 298.15 K, ±0.6 kcal/mol):

**Bond dissociation enthalpy**

| substituent | molecule | product | bond dissociation enthalpy (kcal/mol) |
| --- | --- | --- | --- |
| dimethylamino | CN(C)c1cccc(NC[N+](=O)[O-])c1 | CN(C)c1c[c]ccc1 + [NH]C[N+](=O)[O-] | 102.3 |
| acetyl | CC(=O)c1cccc(NC[N+](=O)[O-])c1 | CC(=O)c1c[c]ccc1 + [NH]C[N+](=O)[O-] | 101.9 |
| methoxy | COc1cccc(NC[N+](=O)[O-])c1 | COc1c[c]ccc1 + [NH]C[N+](=O)[O-] | 101.8 |
| methylthio | CSc1cccc(NC[N+](=O)[O-])c1 | CSc1c[c]ccc1 + [NH]C[N+](=O)[O-] | 102.0 |
| hydroxymethyl | O=[N+]([O-])CNc1cccc(CO)c1 | [NH]C[N+](=O)[O-] + OCc1c[c]ccc1 | 102.0 |
| cyclopropyl | O=[N+]([O-])CNc1cccc(C2CC2)c1 | [NH]C[N+](=O)[O-] + [c]1cccc(C2CC2)c1 | 101.1 |
| phenyl | O=[N+]([O-])CNc1cccc(-c2ccccc2)c1 | [NH]C[N+](=O)[O-] + [c]1cccc(-c2ccccc2)c1 | 102.1 |
| isopropyl | CC(C)c1cccc(NC[N+](=O)[O-])c1 | CC(C)c1c[c]ccc1 + [NH]C[N+](=O)[O-] | 102.0 |

**Deprotonation enthalpy**

| substituent | molecule | product | deprotonation enthalpy (kcal/mol) |
| --- | --- | --- | --- |
| formyl | O=CC(NC(=O)c1ccccc1)C(=O)O | O=C[C-](NC(=O)c1ccccc1)C(=O)O | 321.7 |
| isopropyl | CC(C)C(NC(=O)c1ccccc1)C(=O)O | CC(C)[C-](NC(=O)c1ccccc1)C(=O)O | 359.5 |
| nitro | O=C(NC(C(=O)O)[N+](=O)[O-])c1ccccc1 | O=C(N[C-](C(=O)O)[N+](=O)[O-])c1ccccc1 | 321.0 |
| bromo | O=C(NC(Br)C(=O)O)c1ccccc1 | O=C(N[C-](Br)C(=O)O)c1ccccc1 | 355.5 |
| ethynyl | C#CC(NC(=O)c1ccccc1)C(=O)O | C#C[C-](NC(=O)c1ccccc1)C(=O)O | 340.2 |
| vinyl | C=CC(NC(=O)c1ccccc1)C(=O)O | C=C[C-](NC(=O)c1ccccc1)C(=O)O | 343.8 |
| chloro | O=C(NC(Cl)C(=O)O)c1ccccc1 | O=C(N[C-](Cl)C(=O)O)c1ccccc1 | 350.8 |
| methylsulfonyl | CS(=O)(=O)C(NC(=O)c1ccccc1)C(=O)O | CS(=O)(=O)[C-](NC(=O)c1ccccc1)C(=O)O | 337.7 |

| substituent | molecule | product | deprotonation enthalpy (kcal/mol) |
| --- | --- | --- | --- |
| methylthio | CSCC(=O)CC(C)(C)C | CS[CH-]C(=O)CC(C)(C)C | 354.2 |
| dimethoxyphosphoryl | COP(=O)(CC(=O)CC(C)(C)C)OC | COP(=O)([CH-]C(=O)CC(C)(C)C)OC | 346.0 |
| hydroxy | CC(C)(C)CC(=O)CO | CC(C)(C)CC(=O)[CH-]O | 359.1 |
| nitroamino | CC(C)(C)CC(=O)CN[N+](=O)[O-] | CC(C)(C)CC(=O)[CH-]N[N+](=O)[O-] | 340.7 |
| methoxy | COCC(=O)CC(C)(C)C | CO[CH-]C(=O)CC(C)(C)C | 361.8 |
| bromo | CC(C)(C)CC(=O)CBr | CC(C)(C)CC(=O)[CH-]Br | 352.9 |
| acetyl | CC(=O)CC(=O)CC(C)(C)C | CC(=O)[CH-]C(=O)CC(C)(C)C | 339.1 |
| isopropyl | CC(C)CC(=O)CC(C)(C)C | CC(C)[CH-]C(=O)CC(C)(C)C | 362.5 |